**Reaction enthalpies from bond strengths (computed, gas phase, 298.15 K, bond dissociation enthalpies in kJ/mol, from a machine-learned potential, ±1.9 kJ/mol)**

CSSCC1CC1 + hydrogen chloride (Cl) -> CSSCC1(Cl)CC1 + hydrogen ([H][H]); broken C-H in CSSCC1CC1 446.4, Cl-H in hydrogen chloride (Cl) 431.1; formed C-Cl in CSSCC1(Cl)CC1 380.9, H-H in hydrogen ([H][H]) 435.4; ΔH 877.5 - 816.3 = 61.2 kJ/mol